**Calculated electron affinities of radicals (gas phase, 298.15 K, ±0.5 kcal/mol)**

radical: anion, electron affinity (kcal/mol)
C=CCCC[NH]: C=CCCC[NH-], 19.0
COc1nnc(N[NH])s1: COc1nnc(N[NH-])s1, 27.1
COC1C([NH])CCC1S: COC1C([NH-])CCC1S, 28.1
COc1nnc([N]N)s1: COc1nnc([N-]N)s1, 38.2
[O]OCC=CCCl: [O-]OCC=CCCl, 38.3
[NH]C=CP: [NH-]C=CP, 40.5
COC1C(N)CCC1[S]: COC1C(N)CCC1[S-], 53.0
[C]#CC1C=C1C(F)(F)F: [C-]#CC1C=C1C(F)(F)F, 74.0
O=CC[CH]C(=O)C(=O)O: O=CC[CH-]C(=O)C(=O)O, 74.1